Calculated positions (Å), a molecule relaxed and distorted. Atoms in the order of the SMILES, hydrogens last

C=CCC(=O)O[C@@H](C=C)B(O)O

Relaxed:
| atom | x (Å) | y (Å) | z (Å) |
| --- | --- | --- | --- |
| C1 | -2.063 | -2.764 | -1.195 |
| C2 | -1.589 | -1.523 | -1.291 |
| C3 | -2.227 | -0.342 | -0.620 |
| C4 | -1.331 | 0.265 | 0.433 |
| O5 | -1.616 | 0.408 | 1.590 |
| O6 | -0.149 | 0.644 | -0.106 |
| C7 | 0.838 | 1.167 | 0.809 |
| C8 | 1.663 | 0.071 | 1.411 |
| C9 | 1.558 | -1.223 | 1.121 |
| B10 | 1.733 | 2.195 | -0.007 |
| O11 | 1.492 | 2.467 | -1.315 |
| O12 | 2.754 | 2.802 | 0.648 |
| H13 | -2.951 | -2.983 | -0.619 |
| H14 | -1.573 | -3.588 | -1.692 |
| H15 | -0.693 | -1.328 | -1.867 |
| H16 | -3.156 | -0.625 | -0.132 |
| H17 | -2.440 | 0.436 | -1.356 |
| H18 | 0.316 | 1.691 | 1.615 |
| H19 | 2.409 | 0.416 | 2.117 |
| H20 | 2.205 | -1.945 | 1.597 |
| H21 | 0.827 | -1.594 | 0.418 |
| H22 | 0.747 | 1.955 | -1.637 |
| H23 | 3.245 | 3.400 | 0.081 |

1246 meV higher:
| atom | x (Å) | y (Å) | z (Å) |
| --- | --- | --- | --- |
| C1 | -2.075 | -2.733 | -1.213 |
| C2 | -1.530 | -1.529 | -1.309 |
| C3 | -2.208 | -0.370 | -0.618 |
| C4 | -1.285 | 0.270 | 0.374 |
| O5 | -1.584 | 0.386 | 1.590 |
| O6 | -0.122 | 0.665 | -0.079 |
| C7 | 0.797 | 1.185 | 0.802 |
| C8 | 1.603 | 0.053 | 1.460 |
| C9 | 1.575 | -1.213 | 1.060 |
| B10 | 1.731 | 2.120 | -0.053 |
| O11 | 1.494 | 2.453 | -1.349 |
| O12 | 2.745 | 2.759 | 0.705 |
| H13 | -2.924 | -2.972 | -0.597 |
| H14 | -1.612 | -3.612 | -1.715 |
| H15 | -0.753 | -1.350 | -1.870 |
| H16 | -3.221 | -0.619 | -0.118 |
| H17 | -2.391 | 0.389 | -1.329 |
| H18 | 0.305 | 1.716 | 1.541 |
| H19 | 2.447 | 0.440 | 2.149 |
| H20 | 2.226 | -1.909 | 1.639 |
| H21 | 0.797 | -1.614 | 0.408 |
| H22 | 0.716 | 1.965 | -1.597 |
| H23 | 3.295 | 3.363 | 0.060 |